# Tautomeric equilibria, computed (gas phase, 298.15 K, from a machine-learned potential, ±1.7 kJ/mol)

tautomer A	tautomer B	ΔH (A to B) (kJ/mol)	ΔG (A to B) (kJ/mol)
Fc1cc(Br)[nH]n1	Fc1cc(Br)n[nH]1	11	11
Fc1cc(C2CC2)[nH]n1	Fc1cc(C2CC2)n[nH]1	12	13
Fc1cc(Cl)n[nH]1	Fc1cc(Cl)[nH]n1	-9	-9
N#Cc1cc(-c2ccccc2)n[nH]1	N#Cc1cc(-c2ccccc2)[nH]n1	-2	-2
N#CC1=CC(C(=N)O)N=N1	N#Cc1cc(C(N)=O)[nH]n1	-186	-188
N#Cc1cc(C(=N)O)[nH]n1	N#Cc1cc(C(N)=O)[nH]n1	-53	-56
N#Cc1cc(C(N)=O)n[nH]1	N#Cc1cc(C(N)=O)[nH]n1	-1	-2
N#CC1=CC(C(N)=O)N=N1	N#Cc1cc(C(N)=O)[nH]n1	-127	-128
N#Cc1cc(C2CC2)n[nH]1	N#Cc1cc(C2CC2)[nH]n1	0	-1
N#CC1=CC(C=O)N=N1	N#Cc1cc(C=O)[nH]n1	-142	-139
N#CC1=CC(=CO)N=N1	N#Cc1cc(C=O)[nH]n1	-96	-96
N#Cc1cc(C=O)n[nH]1	N#Cc1cc(C=O)[nH]n1	-5	-5
N#Cc1cc(CN)n[nH]1	N#Cc1cc(CN)[nH]n1	-10	-8